**Bond strengths, calculated (gas phase, 298.15 K, some bonds left out, ±1.9 kJ/mol)**

C#CCCC(=O)C(=O)O:

bond	radicals formed	bond dissociation enthalpy (kJ/mol)
C-C	C#C[CH2] + [CH2]C(=O)C(=O)O	298
C-C	C#CCC[C]=O + O=[C]O	338
C-C	C#CC[CH2] + O=[C]C(=O)O	370
C-H	C#C[CH]CC(=O)C(=O)O + hydrogen atom, [H]	376
C-H	C#CC[CH]C(=O)C(=O)O + hydrogen atom, [H]	381
C-O	C#CCCC(=O)[C]=O + hydroxyl radical, [OH]	451
C-C	[C]#C + [CH2]CC(=O)C(=O)O	520
C-H	[C]#CCCC(=O)C(=O)O + hydrogen atom, [H]	559

C#Cc1coc(O)n1:

bond	radicals formed	bond dissociation enthalpy (kJ/mol)
O-H	C#Cc1coc([O])n1 + hydrogen atom, [H]	330
C-O	C#Cc1co[c]n1 + hydroxyl radical, [OH]	511
C-H	C#Cc1[c]oc(O)n1 + hydrogen atom, [H]	514
C-H	[C]#Cc1coc(O)n1 + hydrogen atom, [H]	543
C-C	[C]#C + Oc1n[c]co1	607

CCC(C)CC(C)(C)C:

bond	radicals formed	bond dissociation enthalpy (kJ/mol)
C-C	[CH2]C(C)CC + tert-butyl radical, C[C](C)C	352
C-C	ethyl radical, [CH2]C + C[CH]CC(C)(C)C	354
C-C	CCC(C)C[C](C)C + methyl radical, [CH3]	355
C-C	C[CH]CC + [CH2]C(C)(C)C	356
C-C	CC[CH]CC(C)(C)C + methyl radical, [CH3]	358
C-C	methyl radical, [CH3] + [CH2]C(C)CC(C)(C)C	372
C-H	CC[C](C)CC(C)(C)C + hydrogen atom, [H]	397
C-H	CCC(C)[CH]C(C)(C)C + hydrogen atom, [H]	407
C-H	C[CH]C(C)CC(C)(C)C + hydrogen atom, [H]	413
C-H	[CH2]CC(C)CC(C)(C)C + hydrogen atom, [H]	422
C-H	[CH2]C(CC)CC(C)(C)C + hydrogen atom, [H]	423
C-H	[CH2]C(C)(C)CC(C)CC + hydrogen atom, [H]	426

OC1CCCC(Br)N1:

bond	radicals formed	bond dissociation enthalpy (kJ/mol)
C-Br	OC1CCC[CH]N1 + bromine atom, [Br]	293
C-H	O[C]1CCCC(Br)N1 + hydrogen atom, [H]	394
C-O	hydroxyl radical, [OH] + BrC1CCC[CH]N1	395
C-H	OC1CCC[C](Br)N1 + hydrogen atom, [H]	405
C-H	OC1C[CH]CC(Br)N1 + hydrogen atom, [H]	418
C-H	OC1[CH]CCC(Br)N1 + hydrogen atom, [H]	419
N-H	OC1CCCC(Br)[N]1 + hydrogen atom, [H]	421
O-H	[O]C1CCCC(Br)N1 + hydrogen atom, [H]	445

C#Cc1cncc(O)n1:

bond	radicals formed	bond dissociation enthalpy (kJ/mol)
O-H	C#Cc1cncc([O])n1 + hydrogen atom, [H]	405
C-H	C#Cc1cn[c]c(O)n1 + hydrogen atom, [H]	454
C-H	C#Cc1[c]ncc(O)n1 + hydrogen atom, [H]	461
C-O	C#Cc1cnc[c]n1 + hydroxyl radical, [OH]	478
C-H	[C]#Cc1cncc(O)n1 + hydrogen atom, [H]	554
C-C	[C]#C + Oc1cnc[c]n1	561

C=CCC(N)=NO:

bond	radicals formed	bond dissociation enthalpy (kJ/mol)
N-O	C=CCC(=[N])N + hydroxyl radical, [OH]	278
C-H	C=C[CH]C(N)=NO + hydrogen atom, [H]	348
C-C	allyl radical, [CH2]C=C + N[C]=NO	370
O-H	C=CCC(N)=N[O] + hydrogen atom, [H]	373
C-C	vinyl radical, [CH]=C + [CH2]C(N)=NO	383
N-H	C=CCC([NH])=NO + hydrogen atom, [H]	393
C-N	C=CC[C]=NO + amino radical, [NH2]	440
C-H	C=[C]CC(N)=NO + hydrogen atom, [H]	455
C-H	[CH]=CCC(N)=NO + hydrogen atom, [H]	468

CC(C)(CO)CS:

bond	radicals formed	bond dissociation enthalpy (kJ/mol)
C-S	[CH2]C(C)(C)CO + sulfanyl radical, [SH]	317
C-C	C[C](C)CO + [CH2]S	344
C-C	C[C](C)CS + [CH2]O	348
C-C	methyl radical, [CH3] + C[C](CO)CS	360
S-H	CC(C)(CO)C[S] + hydrogen atom, [H]	363
C-H	CC(C)([CH]S)CO + hydrogen atom, [H]	395
C-O	[CH2]C(C)(C)CS + hydroxyl radical, [OH]	400
C-H	CC(C)([CH]O)CS + hydrogen atom, [H]	401
C-H	[CH2]C(C)(CO)CS + hydrogen atom, [H]	428
O-H	CC(C)(C[O])CS + hydrogen atom, [H]	439

C#CCN(C)C:

bond	radicals formed	bond dissociation enthalpy (kJ/mol)
C-N	C#C[CH2] + C[N]C	284
C-N	C#CC[N]C + methyl radical, [CH3]	337
C-H	C#C[CH]N(C)C + hydrogen atom, [H]	340
C-H	C#CCN([CH2])C + hydrogen atom, [H]	391
C-C	[C]#C + [CH2]N(C)C	486
C-H	[C]#CCN(C)C + hydrogen atom, [H]	554